Calculated conformers (isolated molecules, atoms numbered as in the SMILES, hydrogens last, machine-learned potential, ±0.4 kJ/mol)

S/C=C(/Oc1ccccc1)C1CC1

| conformer | shape | relative energy (kJ/mol) |
| --- | --- | --- |
| 1 | H14-S1-C2-C3 -9°; C2-C3-O4-C5 123°; C3-O4-C5-C6 160°; C2-C3-C11-C12 152° | 0.00 |
| 2 | H14-S1-C2-C3 167°; C2-C3-O4-C5 125°; C3-O4-C5-C6 -22°; C2-C3-C11-C12 150° | 1.10 |
| 3 | H14-S1-C2-C3 175°; C2-C3-O4-C5 129°; C3-O4-C5-C6 154°; C2-C3-C11-C12 69° | 1.26 |
| 4 | H14-S1-C2-C3 177°; C2-C3-O4-C5 1°; C3-O4-C5-C6 90°; C2-C3-C11-C12 129° | 5.33 |
| 5 | H14-S1-C2-C3 17°; C2-C3-O4-C5 -2°; C3-O4-C5-C6 -87°; C2-C3-C11-C12 -151° | 5.59 |

S/C=C(\Oc1ccccc1)C1CC1

| conformer | shape | relative energy (kJ/mol) |
| --- | --- | --- |
| 1 | H14-S1-C2-C3 0°; C2-C3-O4-C5 118°; C3-O4-C5-C6 -29°; C2-C3-C11-C12 98° | 0.00 |
| 2 | H14-S1-C2-C3 -5°; C2-C3-O4-C5 -103°; C3-O4-C5-C6 29°; C2-C3-C11-C12 95° | 1.28 |
| 3 | H14-S1-C2-C3 175°; C2-C3-O4-C5 -121°; C3-O4-C5-C6 -152°; C2-C3-C11-C12 -28° | 4.87 |
| 4 | H14-S1-C2-C3 171°; C2-C3-O4-C5 -114°; C3-O4-C5-C6 -144°; C2-C3-C11-C12 93° | 6.29 |
| 5 | H14-S1-C2-C3 171°; C2-C3-O4-C5 -112°; C3-O4-C5-C6 36°; C2-C3-C11-C12 90° | 6.40 |